Reaction energies, computed (gas phase, 298.15 K, from a machine-learned potential, ±0.6 kcal/mol)

| reaction | type | ΔH (kcal/mol) | Gibbs energy of reaction (kcal/mol) |
| --- | --- | --- | --- |
| SC1CCNC2CC12 + chlorine (ClCl) ⇌ SC1CCNC2C(Cl)C12 + hydrogen chloride (Cl) | chlorination of a saturated carbon | -28.1 | -27.8 |
| SC1CCNC2CC12 + hydrogen ([H][H]) ⇌ CC1CNCCC1S | opening of the three-membered ring with hydrogen | -39.0 | -30.9 |
| SC1CCNC2CC12 + chlorine (ClCl) ⇌ SC1CCNC2CC12Cl + hydrogen chloride (Cl) | chlorination of a saturated carbon | -29.3 | -28.7 |
| SC1CCNC2CC12 + hydrogen ([H][H]) ⇌ SC1CCCNCC1 | opening of the three-membered ring with hydrogen | -32.3 | -23.4 |